Calculated positions (Å), relaxed positions (Å), forces (eV/Å, ±0.009) and work on the way back, half of force times distance (eV), a distorted molecule. Atoms in the order of the SMILES, hydrogens last

## CC(C)c1ccc(OC(F)(F)F)[nH]1

C1: at (1.935, -1.486, 1.238); relaxed (1.899, -1.474, 1.249); force (2.202, 2.682, 0.755); work (-0.019)
C2: at (1.546, -0.821, -0.081); relaxed (1.586, -0.936, -0.148); force (5.399, -1.981, -2.913); work (0.319)
C3: at (1.854, -2.039, -1.222); relaxed (1.782, -2.023, -1.195); force (-2.322, 0.273, 3.039); work (0.127)
C4: at (0.210, -0.293, -0.177); relaxed (0.200, -0.376, -0.216); force (3.843, -3.131, -1.983); work (0.149)
C5: at (-0.677, -0.695, -0.997); relaxed (-0.894, -0.724, -0.972); force (-9.185, 1.215, -0.609); work (0.971)
C6: at (-2.124, 0.124, -0.472); relaxed (-1.979, 0.132, -0.618); force (9.699, -0.442, 1.981); work (0.557)
C7: at (-1.492, 1.013, 0.442); relaxed (-1.492, 0.971, 0.338); force (-4.507, -3.654, -3.846); work (0.277)
O8: at (-2.238, 1.985, 1.061); relaxed (-2.103, 1.958, 1.081); force (1.700, -1.546, 0.503); work (0.141)
C9: at (-2.260, 3.100, 0.369); relaxed (-2.224, 3.158, 0.468); force (0.079, 2.984, 1.920); work (0.183)
F10: at (-3.050, 3.105, -0.706); relaxed (-3.001, 3.104, -0.607); force (0.391, 0.210, 1.105); work (0.064)
F11: at (-2.666, 3.973, 1.380); relaxed (-2.761, 3.994, 1.336); force (-0.336, -0.030, -2.330); work (0.067)
F12: at (-1.044, 3.532, -0.004); relaxed (-1.045, 3.645, 0.082); force (-0.579, -0.312, -0.259); work (-0.028)
N13: at (-0.206, 0.680, 0.503); relaxed (-0.184, 0.672, 0.588); force (3.169, 7.556, 8.645); work (0.372)
H14: at (1.236, -2.223, 1.488); relaxed (1.229, -2.299, 1.491); force (-0.673, -1.530, 0.181); work (0.061)
H15: at (3.058, -1.831, 1.226); relaxed (2.926, -1.837, 1.297); force (-2.388, 0.479, 0.104); work (0.160)
H16: at (1.808, -0.709, 2.054); relaxed (1.779, -0.710, 2.017); force (0.498, -0.834, -0.553); work (0.003)
H17: at (2.402, -0.094, -0.470); relaxed (2.290, -0.125, -0.366); force (-1.855, -0.735, 1.361); work (0.186)
H18: at (1.654, -1.708, -2.186); relaxed (1.601, -1.644, -2.200); force (-0.074, 0.954, -1.785); work (0.045)
H19: at (0.991, -2.765, -1.032); relaxed (1.101, -2.855, -1.015); force (1.664, 0.261, -0.077); work (0.079)
H20: at (2.880, -2.443, -1.159); relaxed (2.801, -2.407, -1.152); force (-0.772, 0.138, 0.353); work (0.034)
H21: at (-0.922, -1.462, -1.621); relaxed (-0.922, -1.512, -1.703); force (0.510, -1.953, -1.544); work (0.112)
H22: at (-2.930, 0.182, -1.032); relaxed (-2.980, 0.131, -1.009); force (-3.952, 0.320, -2.047); work (0.067)
H23: at (0.515, 1.104, 1.237); relaxed (0.391, 1.155, 1.253); force (-2.507, -0.926, -2.000); work (0.116)

Sum of the work: 4.043 eV. Energy above the relaxed shape: 4.429 eV